Geometry and vibrations of C(=C/c1n[nH]c2ccccc12)/c1cn[nH]n1, C11H9N5, calculated (isolated molecules, Å, at the energy minimum):

25
C11H9N5
N 0.086 -1.070 -0.332
H -1.269 -2.584 0.652
H 1.153 -2.061 -1.750
C 0.056 0.207 0.026
C 0.972 0.966 -0.777
H -0.608 1.839 1.198
C -1.946 -2.352 1.449
C 1.349 2.316 -0.855
N -3.382 -2.593 2.933
H -4.054 -3.035 3.533
C 1.552 0.031 -1.647
C 2.866 1.718 -2.658
H 2.598 3.709 -1.879
C 2.291 2.676 -1.795
N -2.716 -3.276 2.015
C -2.189 -1.109 2.070
C 2.511 0.387 -2.604
N -3.121 -1.306 3.020
H 2.952 -0.342 -3.269
N 0.986 -1.165 -1.334
C -0.770 0.776 1.075
H 0.912 3.057 -0.200
H -2.148 0.931 2.602
H 3.603 2.039 -3.381
C -1.684 0.242 1.908

Harmonic vibrations (cm^-1): 14, 47, 97, 125, 160, 215, 223, 243, 314, 398, 430, 447, 518, 537, 542, 568, 587, 639, 661, 694, 718, 721, 755, 775, 776, 813, 856, 857, 910, 918, 956, 990, 990, 999, 1023, 1027, 1080, 1149, 1150, 1169, 1177, 1213, 1239, 1261, 1284, 1303, 1316, 1351, 1392, 1410, 1435, 1463, 1467, 1506, 1524, 1534, 1560, 1629, 1669, 1697, 3160, 3181, 3185, 3192, 3203, 3211, 3322, 3681, 3689
Zero-point energy: 120.6 kcal/mol
Entropy at 298.15 K (vibrations below 60 cm^-1 counted as 60): 456.4 J/(mol K)
Rotational constants (GHz): 1.894, 0.250, 0.221